Reaction enthalpies from bond strengths (computed, gas phase, 298.15 K, bond dissociation enthalpies in kcal/mol, ±0.4 kcal/mol)

CCC=COC + Br (hydrogen bromide) → COC=CCCBr + [H][H] (hydrogen); broken C-H in CCC=COC 101.5, Br-H in Br (hydrogen bromide) 87.2; formed C-Br in COC=CCCBr 71.7, H-H in [H][H] (hydrogen) 104.1; ΔH 188.7 - 175.8 = 12.9 kcal/mol

CCC=CON=O + CCl (chloromethane) → CC=CON=O + CCCl (chloroethane); broken C-C in CCC=CON=O 103.2, C-Cl in CCl (chloromethane) 83.6; formed C-C in CC=CON=O 104.5, C-Cl in CCCl (chloroethane) 84.7; ΔH 186.8 - 189.2 = -2.4 kcal/mol

CCC=CSC + S (hydrogen sulfide) → CS (methanethiol) + CC=CSC; broken C-C in CCC=CSC 71.8, S-H in S (hydrogen sulfide) 90.9; formed C-S in CS (methanethiol) 74.4, C-H in CC=CSC 84.0; ΔH 162.7 - 158.4 = 4.3 kcal/mol